Conformers, calculated (gas phase, atoms numbered as in the SMILES, hydrogens last, from a machine-learned potential, ±0.1 kcal/mol)

NC(=O)[C@H]1c2cncnc2S[C@H](COc2ccccc2)C[C@@H]1O:

conformer: shape | relative energy (kcal/mol)
1: H24-N1-C2-O3 178°; N1-C2-C4-C5 53°; S11-C12-C13-O14 58°; C12-C13-O14-C15 -176°; C13-O14-C15-C16 177°; hydrogen bond O23-H···O3 2.03 Å | 0.00
2: H24-N1-C2-O3 168°; N1-C2-C4-C5 30°; S11-C12-C13-O14 179°; C12-C13-O14-C15 -179°; C13-O14-C15-C16 177° | 1.42
3: H24-N1-C2-O3 180°; N1-C2-C4-C5 84°; S11-C12-C13-O14 172°; C12-C13-O14-C15 179°; C13-O14-C15-C16 179°; hydrogen bond O23-H···O3 2.03 Å | 1.53
4: H24-N1-C2-O3 -179°; N1-C2-C4-C5 84°; S11-C12-C13-O14 175°; C12-C13-O14-C15 -74°; C13-O14-C15-C16 171°; hydrogen bond O23-H···O3 2.03 Å | 1.57
5: H24-N1-C2-O3 1°; N1-C2-C4-C5 84°; S11-C12-C13-O14 66°; C12-C13-O14-C15 -178°; C13-O14-C15-C16 178°; hydrogen bond O23-H···O3 2.01 Å | 2.52

NC(=O)[C@H]1c2cncnc2S[C@@H](COc2ccccc2)C[C@H]1O:

1: H24-N1-C2-O3 175°; N1-C2-C4-C5 68°; S11-C12-C13-O14 -167°; C12-C13-O14-C15 -178°; C13-O14-C15-C16 -1°; hydrogen bond O23-H···O3 1.96 Å | 0.00
2: H24-N1-C2-O3 170°; N1-C2-C4-C5 24°; S11-C12-C13-O14 -63°; C12-C13-O14-C15 -71°; C13-O14-C15-C16 -13°; hydrogen bond O23-H···O3 1.99 Å | 2.20
3: H24-N1-C2-O3 8°; N1-C2-C4-C5 25°; S11-C12-C13-O14 -57°; C12-C13-O14-C15 -61°; C13-O14-C15-C16 -60°; hydrogen bond O23-H···O3 1.99 Å | 2.30
4: H24-N1-C2-O3 -178°; N1-C2-C4-C5 -180°; S11-C12-C13-O14 -179°; C12-C13-O14-C15 -178°; C13-O14-C15-C16 1°; hydrogen bond N1-H···O23 2.06 Å | 3.60
5: H24-N1-C2-O3 169°; N1-C2-C4-C5 23°; S11-C12-C13-O14 71°; C12-C13-O14-C15 -112°; C13-O14-C15-C16 13°; hydrogen bond O23-H···O3 1.98 Å | 3.73

NC(=O)[C@H]1c2cncnc2S[C@@H](COc2ccccc2)C[C@@H]1O:

1: H24-N1-C2-O3 176°; N1-C2-C4-C5 54°; S11-C12-C13-O14 -57°; C12-C13-O14-C15 175°; C13-O14-C15-C16 -176°; hydrogen bond O23-H···O3 2.03 Å | 0.00
2: H24-N1-C2-O3 176°; N1-C2-C4-C5 54°; S11-C12-C13-O14 -55°; C12-C13-O14-C15 -76°; C13-O14-C15-C16 -5°; hydrogen bond O23-H···O3 2.04 Å | 0.54
3: H24-N1-C2-O3 177°; N1-C2-C4-C5 52°; S11-C12-C13-O14 73°; C12-C13-O14-C15 -179°; C13-O14-C15-C16 -2°; hydrogen bond O23-H···O3 2.04 Å | 0.83

NC(=O)/C=C\[C@H]1OCc2nncnc2O1:

1: H16-N1-C2-O3 -4°; N1-C2-C4-C5 180°; C4-C5-C6-O7 84° | 0.00
2: H16-N1-C2-O3 3°; N1-C2-C4-C5 174°; C4-C5-C6-O7 91° | 0.03
3: H16-N1-C2-O3 -163°; N1-C2-C4-C5 37°; C4-C5-C6-O7 157° | 0.56
4: H16-N1-C2-O3 162°; N1-C2-C4-C5 -35°; C4-C5-C6-O7 84°; hydrogen bond N1-H···O7 2.18 Å | 1.21

NC(=O)/C=C/c1ccc(NCCO)nc1:

1: H16-N1-C2-O3 7°; N1-C2-C4-C5 180°; C4-C5-C6-C7 -2°; C8-C9-N10-C11 -163°; C9-N10-C11-C12 -81°; hydrogen bond O13-H···N14 1.89 Å | 0.00
2: H16-N1-C2-O3 171°; N1-C2-C4-C5 179°; C4-C5-C6-C7 -1°; C8-C9-N10-C11 167°; C9-N10-C11-C12 -77° | 0.82
3: H16-N1-C2-O3 170°; N1-C2-C4-C5 180°; C4-C5-C6-C7 -1°; C8-C9-N10-C11 -167°; C9-N10-C11-C12 -171° | 0.98
4: H16-N1-C2-O3 8°; N1-C2-C4-C5 179°; C4-C5-C6-C7 169°; C8-C9-N10-C11 165°; C9-N10-C11-C12 173° | 1.69
5: H16-N1-C2-O3 170°; N1-C2-C4-C5 179°; C4-C5-C6-C7 170°; C8-C9-N10-C11 167°; C9-N10-C11-C12 177° | 1.80

NC(=O)/C=C\c1ccc(NCCO)nc1:

1: H16-N1-C2-O3 4°; N1-C2-C4-C5 60°; C4-C5-C6-C7 31°; C8-C9-N10-C11 161°; C9-N10-C11-C12 83°; hydrogen bond O13-H···N14 1.88 Å | 0.00
2: H16-N1-C2-O3 -7°; N1-C2-C4-C5 -57°; C4-C5-C6-C7 -33°; C8-C9-N10-C11 163°; C9-N10-C11-C12 80°; hydrogen bond O13-H···N14 1.89 Å | 0.15
3: H16-N1-C2-O3 -9°; N1-C2-C4-C5 -51°; C4-C5-C6-C7 -33°; C8-C9-N10-C11 -166°; C9-N10-C11-C12 -172° | 1.14
4: H16-N1-C2-O3 -10°; N1-C2-C4-C5 -52°; C4-C5-C6-C7 -33°; C8-C9-N10-C11 167°; C9-N10-C11-C12 -77° | 1.18